**Enthalpies of homolysis of N#CCCOCC1CCC1, calculated (isolated molecules, 298.15 K, ±2 kJ/mol)**

| bond | radicals formed | enthalpy of homolysis (kJ/mol) |
| --- | --- | --- |
| C-C | [CH2]C#N + [CH2]OCC1CCC1 | 336.0 |
| C-O | N#CCC[O] + [CH2]C1CCC1 | 360.0 |
| C-O | [CH2]CC#N + [O]CC1CCC1 | 361.5 |
| C-C | [CH2]OCCC#N + [CH]1CCC1 | 370.3 |
| C-H | N#C[CH]COCC1CCC1 + [H] | 394.1 |
| C-H | N#CCCO[CH]C1CCC1 + [H] | 396.1 |
| C-H | N#CC[CH]OCC1CCC1 + [H] | 399.8 |
| C-H | N#CCCOC[C]1CCC1 + [H] | 416.1 |
| C-H | N#CCCOCC1C[CH]C1 + [H] | 417.8 |
| C-H | N#CCCOCC1[CH]CC1 + [H] | 420.0 |
| C-C | [C]#N + [CH2]COCC1CCC1 | 507.9 |